**Computed conformers (gas phase, atoms numbered as in the SMILES, hydrogens last, from a machine-learned potential, ±0.1 kcal/mol)**

C[C@@H]1CC[C@@](C)(Cl)O[C@@]1(C)F:

conformer: shape | relative energy (kcal/mol)
- 1: C1 on C2 axial; C6 on C5 equatorial; Cl7 on C5 axial; C10 on C9 equatorial; F11 on C9 axial | 0.00
- 2: differs in other angles | 3.08
- 3: differs in other angles | 3.56

C[C@@H]1CC[C@](C)(Cl)O[C@@]1(C)F:

- 1: C1 on C2 equatorial; C6 on C5 equatorial; Cl7 on C5 axial; C10 on C9 axial; F11 on C9 equatorial | 0.00
- 2: C1 on C2 axial; C6 on C5 axial; Cl7 on C5 equatorial; C10 on C9 equatorial; F11 on C9 axial | 1.11
- 3: differs in other angles | 1.23
- 4: differs in other angles | 5.46

C[C@@H]1CC[C@@](C)(N(C)CF)S1:

- 1: C4-C5-N7-C8 69°; C5-N7-C9-F10 -66° | 0.00
- 2: C4-C5-N7-C8 50°; C5-N7-C9-F10 66° | 0.34
- 3: C4-C5-N7-C8 -77°; C5-N7-C9-F10 -78° | 1.23
- 4: C4-C5-N7-C8 50°; C5-N7-C9-F10 68° | 1.31
- 5: C4-C5-N7-C8 173°; C5-N7-C9-F10 74° | 1.76

C[C@@H]1CC[C@](C)(N(C)CF)S1:

- 1: C4-C5-N7-C8 -67°; C5-N7-C9-F10 66° | 0.00
- 2: C4-C5-N7-C8 79°; C5-N7-C9-F10 76° | 0.05
- 3: C4-C5-N7-C8 -175°; C5-N7-C9-F10 71° | 1.03
- 4: C4-C5-N7-C8 -162°; C5-N7-C9-F10 -68° | 1.93
- 5: C4-C5-N7-C8 173°; C5-N7-C9-F10 83° | 2.52

C[C@@H]1CC[C@@](C)(OC(F)(F)F)CC[C@@H]2COCC[C@@H]21:

- 1: C4-C5-O7-C8 40°; C5-O7-C8-F9 164°; C13 on C14 equatorial; C2 on C19 axial | 0.00
- 2: C4-C5-O7-C8 -44°; C5-O7-C8-F9 -45°; C13 on C14 equatorial; C2 on C19 axial | 0.14
- 3: C4-C5-O7-C8 -80°; C5-O7-C8-F9 -74° | 1.35
- 4: C4-C5-O7-C8 -151°; C5-O7-C8-F9 75° | 1.81

C[C@@H]1CC[C@@](C)(OC(F)(F)F)CC[C@H]2COCC[C@@H]21:

- 1: C4-C5-O7-C8 -152°; C5-O7-C8-F9 75°; C13 on C14 equatorial; C2 on C19 equatorial | 0.00
- 2: C4-C5-O7-C8 47°; C5-O7-C8-F9 41°; C13 on C14 equatorial; C2 on C19 equatorial | 0.12
- 3: C4-C5-O7-C8 -87°; C5-O7-C8-F9 168°; C13 on C14 equatorial; C2 on C19 equatorial | 0.27
- 4: C4-C5-O7-C8 -44°; C5-O7-C8-F9 75° | 0.86
- 5: C4-C5-O7-C8 164°; C5-O7-C8-F9 45° | 1.04